## Enthalpies of isomers, calculated (isolated molecules, 298.15 K, from a machine-learned potential, ±1 kJ/mol)

### C16H21ClFNO3

isomer: relative enthalpy (kJ/mol)
C#C[C@H]1C[C@H](C(=O)O)C[C@H]1/C(F)=N/C[C@]1(O)CCCC[C@H]1Cl: 4
C#C[C@H]1C[C@H](C(=O)O)C[C@H]1/C(F)=N\C[C@@]1(O)CCCC[C@@H]1Cl: 29
C#C[C@H]1C[C@H](C(=O)O)C[C@H]1/C(F)=N/C[C@@]1(O)CCCC[C@H]1Cl: 4
C#C[C@H]1C[C@H](C(=O)O)C[C@H]1/C(F)=N/C[C@]1(O)CCCC[C@@H]1Cl: 0

### C12H13FO

CO/C(=C/c1ccc(F)cc1)C1CC1: 0
CO/C(=C\c1ccc(F)cc1)C1CC1: 9

### C7H13NO3

COC[C@H]1C(=O)OC[C@H]1CN: 4
COC[C@H]1C(=O)OC[C@@H]1CN: 0

### C10H12N2O4

COC(=O)c1cc(/C(=N/O)OC)cnc1C: 8
COC(=O)c1cc(/C(=N\O)OC)cnc1C: 0

### C5H9ClO2

OC[C@H](O)/C=C/CCl: 0
OC[C@H](O)/C=C\CCl: 7

### C10H16N2O2

CO[C@H](C[C@H]1CCCN1)c1ccno1: 1
CO[C@H](C[C@@H]1CCCN1)c1ccno1: 0

### C5H10N2O4S

NS(=O)(=O)[C@H]1CC[C@@H]([N+](=O)[O-])C1: 9
NS(=O)(=O)[C@H]1CC[C@H]([N+](=O)[O-])C1: 0

### C6H9FS

FC/C=C\[C@H]1C[C@@H]1S: 5
FC/C=C\[C@H]1C[C@H]1S: 10
FC/C=C/[C@H]1C[C@H]1S: 0
FC/C=C/[C@H]1C[C@@H]1S: 3